A relaxed molecule, calculated positions (nm). Atoms in the order of the SMILES, hydrogens last

**N/C=C\OC(F)(F)F**

atom x y z
N1 0.0911 0.1760 -0.0626
C2 0.0300 0.1364 0.0551
C3 -0.0400 0.0242 0.0711
O4 -0.0669 -0.0538 -0.0422
C5 -0.0398 -0.1848 -0.0293
F6 -0.0733 -0.2448 -0.1421
F7 -0.1084 -0.2411 0.0705
F8 0.0893 -0.2081 -0.0058
H9 0.0569 0.1296 -0.1451
H10 0.0993 0.2753 -0.0747
H11 0.0452 0.1998 0.1410
H12 -0.0835 -0.0085 0.1638

Bonds of each atom but hydrogen, with their lengths:
N1: C2 0.1384, H9 0.1006, H10 0.1004
C2: N1 0.1384, C3 0.1332, H11 0.1078
C3: C2 0.1332, O4 0.1402, H12 0.1075
O4: C3 0.1402, C5 0.1344
C5: O4 0.1344, F6 0.1321, F7 0.1336, F8 0.1333
F6: C5 0.1321
F7: C5 0.1336
F8: C5 0.1333

Double bond: C2=C3